Computed positions (Å), displacements from the relaxed shape (Å), forces (eV/Å, ±0.009) and work on the way back, half of force times distance (eV), a distorted molecule. Atoms in the order of the SMILES, hydrogens last

# C#CC/C=C/[C@@H](O)c1ccc(N)cc1

27
positions, displacements, forces, work
C -2.399 3.917 0.137 0.000 0.000 0.000 0.005 0.037 -0.035 0.000
C -2.485 3.101 1.018 0.000 0.000 0.000 -0.008 -0.039 0.044 0.000
C -2.579 2.102 2.081 0.000 0.000 0.000 0.025 0.026 -0.003 0.000
C -1.426 1.136 2.136 0.000 0.000 0.000 -0.014 -0.020 0.011 0.000
C -0.371 1.163 1.329 0.000 0.000 0.000 0.021 -0.002 -0.006 0.000
C 0.767 0.190 1.390 0.000 0.000 0.000 -0.024 -0.028 0.007 0.000
O 0.538 -0.709 2.471 0.000 0.000 0.000 -0.002 0.021 -0.010 0.000
C 0.936 -0.549 0.082 0.000 0.000 0.000 0.061 0.032 -0.002 0.000
C 2.121 -0.471 -0.639 0.000 0.000 0.000 0.005 -0.029 -0.036 0.000
C 2.280 -1.161 -1.837 0.000 0.000 0.000 0.009 0.047 0.073 0.000
C 1.248 -1.954 -2.334 0.000 0.000 0.000 -0.176 -0.193 -0.182 0.000
N 1.374 -2.603 -3.563 0.000 0.000 0.000 0.037 -0.004 -0.010 0.000
C 0.054 -2.035 -1.609 0.000 0.000 0.000 -2.771 -2.029 -1.248 0.000
C -0.098 -1.339 -0.422 0.000 0.000 0.000 -0.214 -0.136 -0.065 0.000
H -2.330 4.639 -0.638 0.000 0.000 0.000 -0.001 -0.005 0.005 0.000
H -3.510 1.545 1.961 0.000 0.000 0.000 -0.018 -0.012 -0.005 0.000
H -2.661 2.616 3.042 0.000 0.000 0.000 -0.006 0.001 -0.002 0.000
H -1.487 0.374 2.903 0.000 0.000 0.000 0.003 0.012 -0.008 0.000
H -0.293 1.920 0.558 0.000 0.000 0.000 -0.003 0.001 -0.003 0.000
H 1.689 0.755 1.574 0.000 0.000 0.000 0.000 -0.001 -0.009 0.000
H 1.165 -1.430 2.378 0.000 0.000 0.000 0.008 -0.009 -0.003 0.000
H 2.937 0.135 -0.266 0.000 0.000 0.000 0.003 0.010 0.010 0.000
H 3.209 -1.084 -2.388 0.000 0.000 0.000 -0.028 -0.011 0.003 0.000
H 2.323 -2.796 -3.835 0.000 0.000 0.000 -0.004 0.006 0.006 0.000
H 0.791 -3.417 -3.663 0.000 0.000 0.000 -0.016 0.021 0.022 0.000
H -0.921 -2.760 -2.067 -0.161 -0.120 -0.075 3.111 2.298 1.436 0.442
H -1.028 -1.403 0.126 0.000 0.000 0.000 -0.002 0.005 0.011 0.000

Sum of the work: 0.442 eV. Energy above the relaxed shape: 0.546 eV